Computed bond strengths (gas phase, 298.15 K, some bonds left out, machine-learned potential, ±2 kJ/mol)

CC(=O)NC1CN(CN)CCO1:

{"bond": "C-N", "radicals_formed": "CC(=O)NC1C[N]CCO1 + [CH2]N", "bond_dissociation_enthalpy_kj_per_mol": 321.3}
{"bond": "C-C", "radicals_formed": "[CH3] + NCN1CCOC(N[C]=O)C1", "bond_dissociation_enthalpy_kj_per_mol": 365.5}
{"bond": "C-H", "radicals_formed": "CC(=O)NC1CN([CH]N)CCO1 + [H]", "bond_dissociation_enthalpy_kj_per_mol": 386.3}
{"bond": "C-H", "radicals_formed": "CC(=O)NC1CN(CN)[CH]CO1 + [H]", "bond_dissociation_enthalpy_kj_per_mol": 387.9}
{"bond": "C-H", "radicals_formed": "CC(=O)N[C]1CN(CN)CCO1 + [H]", "bond_dissociation_enthalpy_kj_per_mol": 396.0}
{"bond": "C-N", "radicals_formed": "C[C]=O + [NH]C1CN(CN)CCO1", "bond_dissociation_enthalpy_kj_per_mol": 397.3}
{"bond": "C-N", "radicals_formed": "CC([NH])=O + NCN1C[CH]OCC1", "bond_dissociation_enthalpy_kj_per_mol": 404.7}
{"bond": "C-H", "radicals_formed": "CC(=O)NC1CN(CN)C[CH]O1 + [H]", "bond_dissociation_enthalpy_kj_per_mol": 408.0}
{"bond": "C-H", "radicals_formed": "[CH2]C(=O)NC1CN(CN)CCO1 + [H]", "bond_dissociation_enthalpy_kj_per_mol": 411.8}
{"bond": "N-H", "radicals_formed": "CC(=O)NC1CN(C[NH])CCO1 + [H]", "bond_dissociation_enthalpy_kj_per_mol": 418.4}
{"bond": "N-H", "radicals_formed": "CC(=O)[N]C1CN(CN)CCO1 + [H]", "bond_dissociation_enthalpy_kj_per_mol": 451.3}

COc1cc(OC(C)=O)nc(-c2ccccc2)c1:

{"bond": "C-O", "radicals_formed": "[CH3] + CC(=O)Oc1cc([O])cc(-c2ccccc2)n1", "bond_dissociation_enthalpy_kj_per_mol": 304.7}
{"bond": "C-O", "radicals_formed": "COc1cc([O])nc(-c2ccccc2)c1 + C[C]=O", "bond_dissociation_enthalpy_kj_per_mol": 335.5}
{"bond": "C-C", "radicals_formed": "COc1cc(O[C]=O)nc(-c2ccccc2)c1 + [CH3]", "bond_dissociation_enthalpy_kj_per_mol": 384.0}
{"bond": "C-O", "radicals_formed": "COc1c[c]nc(-c2ccccc2)c1 + CC([O])=O", "bond_dissociation_enthalpy_kj_per_mol": 410.1}
{"bond": "C-H", "radicals_formed": "[CH2]Oc1cc(OC(C)=O)nc(-c2ccccc2)c1 + [H]", "bond_dissociation_enthalpy_kj_per_mol": 412.2}
{"bond": "C-H", "radicals_formed": "[CH2]C(=O)Oc1cc(OC)cc(-c2ccccc2)n1 + [H]", "bond_dissociation_enthalpy_kj_per_mol": 412.8}
{"bond": "C-O", "radicals_formed": "C[O] + CC(=O)Oc1c[c]cc(-c2ccccc2)n1", "bond_dissociation_enthalpy_kj_per_mol": 434.0}
{"bond": "C-H", "radicals_formed": "COc1cc(OC(C)=O)nc(-c2[c]cccc2)c1 + [H]", "bond_dissociation_enthalpy_kj_per_mol": 466.1}
{"bond": "C-H", "radicals_formed": "COc1cc(OC(C)=O)nc(-c2c[c]ccc2)c1 + [H]", "bond_dissociation_enthalpy_kj_per_mol": 471.4}
{"bond": "C-H", "radicals_formed": "COc1cc(OC(C)=O)nc(-c2cc[c]cc2)c1 + [H]", "bond_dissociation_enthalpy_kj_per_mol": 472.1}
{"bond": "C-H", "radicals_formed": "COc1[c]c(-c2ccccc2)nc(OC(C)=O)c1 + [H]", "bond_dissociation_enthalpy_kj_per_mol": 472.2}
{"bond": "C-H", "radicals_formed": "COc1[c]c(OC(C)=O)nc(-c2ccccc2)c1 + [H]", "bond_dissociation_enthalpy_kj_per_mol": 474.1}
{"bond": "C-C", "radicals_formed": "COc1c[c]nc(OC(C)=O)c1 + [c]1ccccc1", "bond_dissociation_enthalpy_kj_per_mol": 482.3}

O=C(O)CC#CCCO:

{"bond": "C-C", "radicals_formed": "[CH2]C#CCC(=O)O + [CH2]O", "bond_dissociation_enthalpy_kj_per_mol": 329.4}
{"bond": "C-C", "radicals_formed": "O=[C]O + [CH2]C#CCCO", "bond_dissociation_enthalpy_kj_per_mol": 338.9}
{"bond": "C-H", "radicals_formed": "O=C(O)[CH]C#CCCO + [H]", "bond_dissociation_enthalpy_kj_per_mol": 354.4}
{"bond": "C-H", "radicals_formed": "O=C(O)CC#C[CH]CO + [H]", "bond_dissociation_enthalpy_kj_per_mol": 380.6}
{"bond": "C-H", "radicals_formed": "O=C(O)CC#CC[CH]O + [H]", "bond_dissociation_enthalpy_kj_per_mol": 399.3}
{"bond": "C-O", "radicals_formed": "[CH2]CC#CCC(=O)O + [OH]", "bond_dissociation_enthalpy_kj_per_mol": 409.9}
{"bond": "O-H", "radicals_formed": "[O]CCC#CCC(=O)O + [H]", "bond_dissociation_enthalpy_kj_per_mol": 449.9}
{"bond": "C-O", "radicals_formed": "O=[C]CC#CCCO + [OH]", "bond_dissociation_enthalpy_kj_per_mol": 459.7}
{"bond": "O-H", "radicals_formed": "[O]C(=O)CC#CCCO + [H]", "bond_dissociation_enthalpy_kj_per_mol": 462.3}
{"bond": "C-C", "radicals_formed": "[CH2]C(=O)O + [C]#CCCO", "bond_dissociation_enthalpy_kj_per_mol": 501.8}
{"bond": "C-C", "radicals_formed": "[C]#CCC(=O)O + [CH2]CO", "bond_dissociation_enthalpy_kj_per_mol": 538.0}

C1Cc2n[nH]nc2C1:

{"bond": "C-H", "radicals_formed": "[CH]1CCc2n[nH]nc21 + [H]", "bond_dissociation_enthalpy_kj_per_mol": 374.1}
{"bond": "C-H", "radicals_formed": "[CH]1Cc2n[nH]nc2C1 + [H]", "bond_dissociation_enthalpy_kj_per_mol": 406.2}
{"bond": "N-H", "radicals_formed": "C1CC2=N[N]N=C2C1 + [H]", "bond_dissociation_enthalpy_kj_per_mol": 439.9}